**Bond strengths, computed (gas phase, 298.15 K, some bonds left out, ±2 kJ/mol)**

CC(=O)NCC(=O)CF

bond	radicals formed	bond dissociation enthalpy (kJ/mol)
C-C	[CH2]NC(C)=O + O=[C]CF	333
C-H	CC(=O)N[CH]C(=O)CF + hydrogen atom, [H]	335
C-C	CC(=O)NC[C]=O + [CH2]F	356
C-C	methyl radical, [CH3] + O=[C]NCC(=O)CF	373
C-N	CC([NH])=O + [CH2]C(=O)CF	375
C-H	CC(=O)NCC(=O)[CH]F + hydrogen atom, [H]	380
C-N	acetyl radical, C[C]=O + [NH]CC(=O)CF	406
C-H	[CH2]C(=O)NCC(=O)CF + hydrogen atom, [H]	412
C-F	[CH2]C(=O)CNC(C)=O + fluorine atom, [F]	432
N-H	CC(=O)[N]CC(=O)CF + hydrogen atom, [H]	455

CC(=O)NCC(=O)CS

bond	radicals formed	bond dissociation enthalpy (kJ/mol)
C-S	[CH2]C(=O)CNC(C)=O + sulfanyl radical, [SH]	283
C-C	[CH2]NC(C)=O + O=[C]CS	329
C-C	CC(=O)NC[C]=O + [CH2]S	331
C-H	CC(=O)N[CH]C(=O)CS + hydrogen atom, [H]	339
C-H	CC(=O)NCC(=O)[CH]S + hydrogen atom, [H]	340
S-H	CC(=O)NCC(=O)C[S] + hydrogen atom, [H]	368
C-C	methyl radical, [CH3] + O=[C]NCC(=O)CS	373
C-N	CC([NH])=O + [CH2]C(=O)CS	379
C-N	acetyl radical, C[C]=O + [NH]CC(=O)CS	407
C-H	[CH2]C(=O)NCC(=O)CS + hydrogen atom, [H]	414
N-H	CC(=O)[N]CC(=O)CS + hydrogen atom, [H]	458

CC(=O)OCC(=O)CO

bond	radicals formed	bond dissociation enthalpy (kJ/mol)
C-O	CC([O])=O + [CH2]C(=O)CO	337
C-H	CC(=O)OCC(=O)[CH]O + hydrogen atom, [H]	340
C-C	CC(=O)OC[C]=O + [CH2]O	345
C-C	[CH2]OC(C)=O + O=[C]CO	351
C-O	[CH2]C(=O)COC(C)=O + hydroxyl radical, [OH]	375
C-H	CC(=O)O[CH]C(=O)CO + hydrogen atom, [H]	377
C-C	methyl radical, [CH3] + O=[C]OCC(=O)CO	404
C-H	[CH2]C(=O)OCC(=O)CO + hydrogen atom, [H]	413
C-O	acetyl radical, C[C]=O + [O]CC(=O)CO	418
O-H	CC(=O)OCC(=O)C[O] + hydrogen atom, [H]	448

CC(C)(C)CC(=O)CS

bond	radicals formed	bond dissociation enthalpy (kJ/mol)
C-S	[CH2]C(=O)CC(C)(C)C + sulfanyl radical, [SH]	286
C-C	CC(C)(C)C[C]=O + [CH2]S	318
C-C	tert-butyl radical, C[C](C)C + [CH2]C(=O)CS	337
C-H	CC(C)(C)CC(=O)[CH]S + hydrogen atom, [H]	340
C-C	[CH2]C(C)(C)C + O=[C]CS	352
C-C	methyl radical, [CH3] + C[C](C)CC(=O)CS	362
S-H	CC(C)(C)CC(=O)C[S] + hydrogen atom, [H]	368
C-H	CC(C)(C)[CH]C(=O)CS + hydrogen atom, [H]	386
C-H	[CH2]C(C)(C)CC(=O)CS + hydrogen atom, [H]	429

CC(C)CC(=O)CCN

bond	radicals formed	bond dissociation enthalpy (kJ/mol)
C-C	[CH2]C(=O)CC(C)C + [CH2]N	328
C-C	isopropyl radical, C[CH]C + [CH2]C(=O)CCN	346
C-C	[CH2]C(C)C + NCC[C]=O	355
C-C	CC(C)C[C]=O + [CH2]CN	358
C-N	[CH2]CC(=O)CC(C)C + amino radical, [NH2]	366
C-C	methyl radical, [CH3] + C[CH]CC(=O)CCN	371
C-H	CC(C)[CH]C(=O)CCN + hydrogen atom, [H]	386
C-H	CC(C)CC(=O)C[CH]N + hydrogen atom, [H]	386
C-H	CC(C)CC(=O)[CH]CN + hydrogen atom, [H]	394
C-H	C[C](C)CC(=O)CCN + hydrogen atom, [H]	405
N-H	CC(C)CC(=O)CC[NH] + hydrogen atom, [H]	422
C-H	[CH2]C(C)CC(=O)CCN + hydrogen atom, [H]	426

CC(C)CC(=O)CN

bond	radicals formed	bond dissociation enthalpy (kJ/mol)
C-H	CC(C)CC(=O)[CH]N + hydrogen atom, [H]	320
C-C	CC(C)C[C]=O + [CH2]N	323
C-N	[CH2]C(=O)CC(C)C + amino radical, [NH2]	338
C-C	isopropyl radical, C[CH]C + [CH2]C(=O)CN	346
C-C	[CH2]C(C)C + NC[C]=O	351
C-C	methyl radical, [CH3] + C[CH]CC(=O)CN	370
C-H	CC(C)[CH]C(=O)CN + hydrogen atom, [H]	386
C-H	C[C](C)CC(=O)CN + hydrogen atom, [H]	405
N-H	CC(C)CC(=O)C[NH] + hydrogen atom, [H]	419
C-H	[CH2]C(C)CC(=O)CN + hydrogen atom, [H]	427

CC(C)CC(=O)COO

bond	radicals formed	bond dissociation enthalpy (kJ/mol)
O-O	CC(C)CC(=O)C[O] + hydroxyl radical, [OH]	188
C-O	[CH2]C(=O)CC(C)C + [O]O	270
C-C	isopropyl radical, C[CH]C + [CH2]C(=O)COO	346
C-H	CC(C)CC(=O)[CH]OO + hydrogen atom, [H]	355
C-C	[CH2]C(C)C + O=[C]COO	358
O-H	CC(C)CC(=O)CO[O] + hydrogen atom, [H]	370
C-C	methyl radical, [CH3] + C[CH]CC(=O)COO	373
C-H	CC(C)[CH]C(=O)COO + hydrogen atom, [H]	385
C-H	C[C](C)CC(=O)COO + hydrogen atom, [H]	407
C-H	[CH2]C(C)CC(=O)COO + hydrogen atom, [H]	427

CC(C)CC(=O)CS

bond	radicals formed	bond dissociation enthalpy (kJ/mol)
C-S	[CH2]C(=O)CC(C)C + sulfanyl radical, [SH]	288
C-C	CC(C)C[C]=O + [CH2]S	323
C-H	CC(C)CC(=O)[CH]S + hydrogen atom, [H]	342
C-C	isopropyl radical, C[CH]C + [CH2]C(=O)CS	346
C-C	[CH2]C(C)C + O=[C]CS	355
S-H	CC(C)CC(=O)C[S] + hydrogen atom, [H]	367
C-C	methyl radical, [CH3] + C[CH]CC(=O)CS	371
C-H	CC(C)[CH]C(=O)CS + hydrogen atom, [H]	385
C-H	C[C](C)CC(=O)CS + hydrogen atom, [H]	406
C-H	[CH2]C(C)CC(=O)CS + hydrogen atom, [H]	428